Enthalpies of isomers of C8H12O2S, calculated (gas phase, 298.15 K, from a machine-learned potential, ±0.9 kJ/mol)

isomer: relative enthalpy (kJ/mol)
- C=C[C@@H](O)S/C=C\CC(C)=O: 0
- C=C[C@@H](O)S/C=C/CC(C)=O: 1